## Calculated reaction enthalpies from bond strengths (gas phase, 298.15 K, bond dissociation enthalpies in kcal/mol, from a machine-learned potential, ±0.5 kcal/mol)

O=CCOCCl + methane, C → chloroethane, CCCl + O=CCO; broken C-O in O=CCOCCl 86.0, C-H in methane, C 104.7; formed C-C in chloroethane, CCCl 89.2, O-H in O=CCO 108.6; ΔH 190.7 - 197.8 = -7.1 kcal/mol

FC(F)(F)c1ccno1 + chloromethane, CCl → methane, C + FC(F)(F)c1oncc1Cl; broken H-C in FC(F)(F)c1ccno1 122.7, C-Cl in chloromethane, CCl 83.6; formed H-C in methane, C 104.7, C-Cl in FC(F)(F)c1oncc1Cl 99.2; ΔH 206.3 - 203.9 = 2.4 kcal/mol

NCC(=O)OCC(N)=O + hydrogen peroxide, OO → water, O + NC(=O)COC(=O)C(N)O; broken H-C in NCC(=O)OCC(N)=O 80.1, O-O in hydrogen peroxide, OO 50.1; formed H-O in water, O 118.6, C-O in NC(=O)COC(=O)C(N)O 81.3; ΔH 130.2 - 199.9 = -69.7 kcal/mol